Isomers (calculated, isolated molecules, 298.15 K)

C15H24N4O2SSi (±1 kcal/mol)

isomer: ΔH relative to the lowest isomer listed (kcal/mol)
- C[Si](C)(C)n1cnc2c1C[C@@H]2OC(=O)[C@H]1SCN[C@@H]2NCC[C@@H]21: 0.0
- C=Cc1ccoc1OC[Si@@](C)(CCN)CCCCc1nnsn1: 37.8

C10H8N2 (±0.2 kcal/mol)

- C=C/C=N/c1ccc(C#N)cc1: 0.0
- C=C/C=N\c1ccc(C#N)cc1: 2.4

C6H8ClNO (±0.4 kcal/mol)

- C=CN1C[C@@H](Cl)CC1=O: 0.0
- N#CC[C@@H](Cl)CCC=O: 7.9
- NCc1ccc(CCl)o1: 14.5
- CC(C)c1cc(Cl)no1: 30.8
- C#C[C@@H]1CN(Cl)CCO1: 77.4

C11H14F3N3 (±0.3 kcal/mol)

- FC(F)(F)[C@@H]1CNC[C@H]1CNc1ccncc1: 0.0
- FC(F)(F)[C@@H]1CNC[C@@H]1CNc1ccncc1: 4.5